Enthalpies of isomers, calculated (isolated molecules, 298.15 K, machine-learned potential, ±0.014 eV):

**C12H15N6O5P**

isomer: relative enthalpy (eV)
CP(C)c1c(CN)c(C#N)c(C(=O)NC(=O)O)n1/C=N\OC(N)=O: 0.000
CP(C)c1c(CN)c(C#N)c(C(=O)NC(=O)O)n1/C=N/OC(N)=O: 0.088

**C5H8BF3O3**

OB(O)[C@@H]1CC[C@H]1OC(F)(F)F: 0.051
OB(O)[C@@H]1CC[C@@H]1OC(F)(F)F: 0.000

**C7H10N2**

c1n[nH]c2c1CCCC2: 0.000
CN(C)c1ccccn1: 0.074

**C6HN11O2S**

O=C(O)c1nnc2nnc(/N=N/c3nnns3)nc2n1: 0.000
O=C(O)c1nnc2nnc(/N=N\c3nnns3)nc2n1: 0.215